# Bond strengths (calculated, gas phase, 298.15 K, some bonds left out, machine-learned potential, ±1.9 kJ/mol)

## NCC(=O)OCCO

bond,radicals formed,bond dissociation enthalpy (kJ/mol)
C-H,N[CH]C(=O)OCCO + [H] (hydrogen atom),337.5
C-N,[NH2] (amino radical) + [CH2]C(=O)OCCO,344.9
C-C,[CH2]N + O=[C]OCCO,363.5
C-C,[CH2]OC(=O)CN + [CH2]O,365.3
C-H,NCC(=O)OC[CH]O + [H] (hydrogen atom),381.8
C-O,[CH2]COC(=O)CN + [OH] (hydroxyl radical),400.2
C-H,NCC(=O)O[CH]CO + [H] (hydrogen atom),415.5
C-O,NC[C]=O + [O]CCO,415.7
N-H,[NH]CC(=O)OCCO + [H] (hydrogen atom),422.1
O-H,NCC(=O)OCC[O] + [H] (hydrogen atom),447.7

## NCC(=O)OCCl

bond,radicals formed,bond dissociation enthalpy (kJ/mol)
C-H,N[CH]C(=O)OCCl + [H] (hydrogen atom),333.3
C-N,[NH2] (amino radical) + [CH2]C(=O)OCCl,337.5
C-Cl,[CH2]OC(=O)CN + [Cl] (chlorine atom),338.2
C-C,[CH2]N + O=[C]OCCl,359.9
C-O,NC[C]=O + [O]CCl,394.5
C-H,NCC(=O)O[CH]Cl + [H] (hydrogen atom),405.9
N-H,[NH]CC(=O)OCCl + [H] (hydrogen atom),416.2

## NCC(=O)OCF

bond,radicals formed,bond dissociation enthalpy (kJ/mol)
C-H,N[CH]C(=O)OCF + [H] (hydrogen atom),334.0
C-N,[NH2] (amino radical) + [CH2]C(=O)OCF,344.7
C-C,[CH2]N + O=[C]OCF,364.0
C-O,NC[C]=O + [O]CF,393.8
N-H,[NH]CC(=O)OCF + [H] (hydrogen atom),423.1
C-H,NCC(=O)O[CH]F + [H] (hydrogen atom),425.6
C-F,[CH2]OC(=O)CN + [F] (fluorine atom),481.3

## NCC(=O)OCS

bond,radicals formed,bond dissociation enthalpy (kJ/mol)
C-S,[CH2]OC(=O)CN + [SH] (sulfanyl radical),312.0
C-H,N[CH]C(=O)OCS + [H] (hydrogen atom),335.7
C-N,[NH2] (amino radical) + [CH2]C(=O)OCS,344.5
C-C,[CH2]N + O=[C]OCS,366.2
S-H,NCC(=O)OC[S] + [H] (hydrogen atom),367.4
C-H,NCC(=O)O[CH]S + [H] (hydrogen atom),405.4
C-O,NC[C]=O + [O]CS,413.7
N-H,[NH]CC(=O)OCS + [H] (hydrogen atom),422.0

## NCCC(=O)OCC=O

bond,radicals formed,bond dissociation enthalpy (kJ/mol)
C-C,[CH2]N + [CH2]C(=O)OCC=O,336.7
C-O,NCCC([O])=O + [CH2]C=O,338.0
C-C,[CH2]OC(=O)CCN + [CH]=O (formyl radical),339.1
C-N,[NH2] (amino radical) + [CH2]CC(=O)OCC=O,364.2
C-H,NCCC(=O)OC[C]=O + [H] (hydrogen atom),376.8
C-H,NCCC(=O)O[CH]C=O + [H] (hydrogen atom),378.3
C-H,N[CH]CC(=O)OCC=O + [H] (hydrogen atom),387.3
C-H,NC[CH]C(=O)OCC=O + [H] (hydrogen atom),398.7
C-C,[CH2]CN + O=[C]OCC=O,407.0
C-O,NCC[C]=O + [O]CC=O,421.2
N-H,[NH]CCC(=O)OCC=O + [H] (hydrogen atom),422.7

## NCCC(=O)OCCO

bond,radicals formed,bond dissociation enthalpy (kJ/mol)
C-C,[CH2]N + [CH2]C(=O)OCCO,335.6
C-C,[CH2]OC(=O)CCN + [CH2]O,365.0
C-N,[NH2] (amino radical) + [CH2]CC(=O)OCCO,368.8
C-O,NCCC([O])=O + [CH2]CO,380.7
C-H,N[CH]CC(=O)OCCO + [H] (hydrogen atom),381.0
C-H,NCCC(=O)OC[CH]O + [H] (hydrogen atom),384.6
C-C,[CH2]CN + O=[C]OCCO,399.5
C-O,[CH2]COC(=O)CCN + [OH] (hydroxyl radical),400.5
C-H,NC[CH]C(=O)OCCO + [H] (hydrogen atom),404.0
C-H,NCCC(=O)O[CH]CO + [H] (hydrogen atom),416.3
C-O,NCC[C]=O + [O]CCO,420.3
N-H,[NH]CCC(=O)OCCO + [H] (hydrogen atom),422.4
O-H,NCCC(=O)OCC[O] + [H] (hydrogen atom),446.6

## NCCC(=O)OCCl

bond,radicals formed,bond dissociation enthalpy (kJ/mol)
C-C,[CH2]N + [CH2]C(=O)OCCl,335.8
C-Cl,[CH2]OC(=O)CCN + [Cl] (chlorine atom),345.4
C-O,NCCC([O])=O + [CH2]Cl,363.9
C-N,[NH2] (amino radical) + [CH2]CC(=O)OCCl,364.4
C-H,N[CH]CC(=O)OCCl + [H] (hydrogen atom),386.8
C-H,NC[CH]C(=O)OCCl + [H] (hydrogen atom),400.9
C-C,[CH2]CN + O=[C]OCCl,403.4
C-O,NCC[C]=O + [O]CCl,406.7
C-H,NCCC(=O)O[CH]Cl + [H] (hydrogen atom),413.0
N-H,[NH]CCC(=O)OCCl + [H] (hydrogen atom),422.5

## NCCC(=O)OCN

bond,radicals formed,bond dissociation enthalpy (kJ/mol)
C-C,[CH2]N + [CH2]C(=O)OCN,338.9
C-N,[NH2] (amino radical) + [CH2]CC(=O)OCN,361.1
C-O,NCCC([O])=O + [CH2]N,370.5
C-N,[CH2]OC(=O)CCN + [NH2] (amino radical),381.8
C-C,[CH2]CN + NCO[C]=O,396.0
C-H,N[CH]CC(=O)OCN + [H] (hydrogen atom),396.1
C-H,NC[CH]C(=O)OCN + [H] (hydrogen atom),396.5
C-H,N[CH]OC(=O)CCN + [H] (hydrogen atom),408.7
C-O,NCC[C]=O + NC[O],420.7
N-H,[NH]CCC(=O)OCN + [H] (hydrogen atom),425.9
N-H,[NH]COC(=O)CCN + [H] (hydrogen atom),435.1